Conformers (computed, gas phase, atoms numbered as in the SMILES, hydrogens last, machine-learned potential, ±0.1 kcal/mol):

**O[C@@H](C[C@H](F)[C@@H]1CCNC1)[C@@H]1Cc2c1cnc1cncnc21**

| conformer | shape | ΔE (kcal/mol) |
| --- | --- | --- |
| 1 | H23-O1-C2-C3 -50°; O1-C2-C3-C4 76°; C2-C3-C4-F5 -52°; C3-C4-C6-C7 -65°; O1-C2-C11-C12 165° | 0.00 |
| 2 | H23-O1-C2-C3 78°; O1-C2-C3-C4 -54°; C2-C3-C4-F5 -51°; C3-C4-C6-C7 -65°; O1-C2-C11-C12 53° | 0.70 |
| 3 | H23-O1-C2-C3 -49°; O1-C2-C3-C4 76°; C2-C3-C4-F5 -53°; C3-C4-C6-C7 -65°; O1-C2-C11-C12 166° | 0.78 |
| 4 | H23-O1-C2-C3 31°; O1-C2-C3-C4 -63°; C2-C3-C4-F5 68°; C3-C4-C6-C7 -61°; O1-C2-C11-C12 46° | 1.37 |
| 5 | H23-O1-C2-C3 162°; O1-C2-C3-C4 -69°; C2-C3-C4-F5 -65°; C3-C4-C6-C7 60°; O1-C2-C11-C12 163° | 1.92 |

**O[C@@H](C[C@H]1CCCCc2ccncc21)Cn1ncnn1**

| conformer | shape | ΔE (kcal/mol) |
| --- | --- | --- |
| 1 | H21-O1-C2-C3 -75°; O1-C2-C3-C4 -57°; C2-C3-C4-C5 168°; O1-C2-C15-N16 -72°; C2-C15-N16-N17 55°; hydrogen bond O1-H···N17 2.15 Å | 0.00 |
| 2 | H21-O1-C2-C3 -77°; O1-C2-C3-C4 -58°; C2-C3-C4-C5 85°; O1-C2-C15-N16 -71°; C2-C15-N16-N17 54°; hydrogen bond O1-H···N17 2.12 Å | 0.89 |
| 3 | H21-O1-C2-C3 -74°; O1-C2-C3-C4 -57°; C2-C3-C4-C5 166°; O1-C2-C15-N16 -72°; C2-C15-N16-N17 57°; hydrogen bond O1-H···N17 2.17 Å | 0.92 |
| 4 | H21-O1-C2-C3 -179°; O1-C2-C3-C4 -148°; C2-C3-C4-C5 174°; O1-C2-C15-N16 71°; C2-C15-N16-N17 143°; hydrogen bond O1-H···N20 2.09 Å | 1.71 |
| 5 | H21-O1-C2-C3 158°; O1-C2-C3-C4 -66°; C2-C3-C4-C5 169°; O1-C2-C15-N16 178°; C2-C15-N16-N17 -65° | 1.99 |

**O[C@@H](C[C@@H]1SCC[C@@H]1Br)c1cnnnc1**

| conformer | shape | ΔE (kcal/mol) |
| --- | --- | --- |
| 1 | H16-O1-C2-C3 168°; O1-C2-C3-C4 -62°; C2-C3-C4-S5 -64°; O1-C2-C10-C11 -27° | 0.00 |
| 2 | H16-O1-C2-C3 -43°; O1-C2-C3-C4 79°; C2-C3-C4-S5 -55°; O1-C2-C10-C11 171° | 0.76 |
| 3 | H16-O1-C2-C3 79°; O1-C2-C3-C4 -79°; C2-C3-C4-S5 33°; O1-C2-C10-C11 -6° | 1.34 |
| 4 | H16-O1-C2-C3 56°; O1-C2-C3-C4 -179°; C2-C3-C4-S5 -180°; O1-C2-C10-C11 137° | 1.40 |
| 5 | H16-O1-C2-C3 95°; O1-C2-C3-C4 -60°; C2-C3-C4-S5 -58°; O1-C2-C10-C11 -14° | 1.61 |

**O[C@@H](C[C@@H]1SCC[C@H]1Br)c1cnnnc1**

| conformer | shape | ΔE (kcal/mol) |
| --- | --- | --- |
| 1 | H16-O1-C2-C3 169°; O1-C2-C3-C4 -61°; C2-C3-C4-S5 -62°; O1-C2-C10-C11 -35° | 0.00 |
| 2 | H16-O1-C2-C3 43°; O1-C2-C3-C4 61°; C2-C3-C4-S5 -69°; O1-C2-C10-C11 -14° | 0.45 |
| 3 | H16-O1-C2-C3 167°; O1-C2-C3-C4 -63°; C2-C3-C4-S5 -62°; O1-C2-C10-C11 154° | 0.48 |
| 4 | H16-O1-C2-C3 26°; O1-C2-C3-C4 -66°; C2-C3-C4-S5 69°; O1-C2-C10-C11 -22° | 1.11 |
| 5 | H16-O1-C2-C3 172°; O1-C2-C3-C4 -65°; C2-C3-C4-S5 -160°; O1-C2-C10-C11 144° | 1.82 |

**O[C@@H](C[C@H]1SCC[C@H]1Br)c1cnnnc1**

| conformer | shape | ΔE (kcal/mol) |
| --- | --- | --- |
| 1 | H16-O1-C2-C3 43°; O1-C2-C3-C4 61°; C2-C3-C4-S5 172°; O1-C2-C10-C11 173° | 0.00 |
| 2 | H16-O1-C2-C3 175°; O1-C2-C3-C4 -59°; C2-C3-C4-S5 -180°; O1-C2-C10-C11 -29° | 0.28 |
| 3 | H16-O1-C2-C3 56°; O1-C2-C3-C4 -180°; C2-C3-C4-S5 60°; O1-C2-C10-C11 149° | 0.56 |
| 4 | H16-O1-C2-C3 53°; O1-C2-C3-C4 -82°; C2-C3-C4-S5 54°; O1-C2-C10-C11 168° | 0.85 |
| 5 | H16-O1-C2-C3 172°; O1-C2-C3-C4 179°; C2-C3-C4-S5 58°; O1-C2-C10-C11 141° | 1.48 |

**O[C@@H](CN[C@@H]1CCCCNCC1)C[C@@H]1CC[C@@H]2CCC[C@@H]2N1**

| conformer | shape | ΔE (kcal/mol) |
| --- | --- | --- |
| 1 | H23-O1-C2-C3 -156°; O1-C2-C3-N4 60°; C2-C3-N4-C5 -176°; C3-N4-C5-C6 -84°; O1-C2-C13-C14 62°; hydrogen bond O1-H···N22 1.88 Å | 0.00 |
| 2 | H23-O1-C2-C3 -156°; O1-C2-C3-N4 62°; C2-C3-N4-C5 174°; C3-N4-C5-C6 60°; O1-C2-C13-C14 62°; hydrogen bond O1-H···N22 1.89 Å | 0.69 |
| 3 | H23-O1-C2-C3 -83°; O1-C2-C3-N4 -59°; C2-C3-N4-C5 163°; C3-N4-C5-C6 -164°; O1-C2-C13-C14 -65°; hydrogen bond O1-H···N22 1.93 Å | 3.15 |
| 4 | H23-O1-C2-C3 179°; O1-C2-C3-N4 -69°; C2-C3-N4-C5 89°; C3-N4-C5-C6 -168°; O1-C2-C13-C14 -71°; hydrogen bond N22-H···O1 2.14 Å | 4.71 |
| 5 | H23-O1-C2-C3 40°; O1-C2-C3-N4 -55°; C2-C3-N4-C5 164°; C3-N4-C5-C6 -174°; O1-C2-C13-C14 -68°; C13 on C14 axial; C18 on C17 equatorial; C20 on C21 axial; hydrogen bond O1-H···N4 2.15 Å; hydrogen bond N22-H···O1 2.23 Å | 5.25 |